**Calculated reaction thermochemistry (gas phase, 298.15 K, machine-learned potential, ±3 kJ/mol)**

reaction: heat of reaction (kJ/mol)
Oc1cccc2ccc(Cc3ccccc3)cc12 + C = Cc1ccc2cccc(O)c2c1 + Cc1ccccc1: 12
Oc1cccc2ccc(Cc3ccccc3)cc12 + ClCl = Oc1cccc2ccc(Cc3ccccc3Cl)cc12 + Cl: -124
Oc1cccc2ccc(Cc3ccccc3)cc12 + ClCl = Oc1cccc2ccc(Cc3ccccc3)c(Cl)c12 + Cl: -108
Oc1cccc2ccc(Cc3ccccc3)cc12 + O[N+](=O)[O-] = O=[N+]([O-])c1ccccc1Cc1ccc2cccc(O)c2c1 + O: -118
COCC1C(=O)NC(=O)C1C#N + ClCl = COCC1C(=O)NC(=O)C1(Cl)C#N + Cl: -91
COCC1C(=O)NC(=O)C1C#N + ClCl = COCC1(Cl)C(=O)NC(=O)C1C#N + Cl: -107
COCC1C(=O)NC(=O)C1C#N + C = C#N + COCC1C(=O)NC(=O)C1C: 15
COCC1C(=O)NC(=O)C1C#N + C = CC1C(=O)NC(=O)C1C#N + COC: 28
C#CC(O)C(=O)OCNC(C)=O + ClCl = C#CC(O)(Cl)C(=O)OCNC(C)=O + Cl: -116
C#CC(O)C(=O)OCNC(C)=O + O = C#CC(O)C(=O)OCN + CC(=O)O: 15
C#CC(O)C(=O)OCNC(C)=O + O = C#CC(O)C(=O)O + CC(=O)NCO: 13
C#CC(O)C(=O)OCNC(C)=O + C = C#CCO + CC(=O)NCOC(C)=O: 9
C[N+](C)([O-])CCC(F)(F)F + C = CCC(F)(F)F + C[N+](C)(C)[O-]: 11
C[N+](C)([O-])CCC(F)(F)F + C = CC(F)(F)F + CC[N+](C)(C)[O-]: 3
C[N+](C)([O-])CCC(F)(F)F + ClCl = C[N+](C)([O-])CC(Cl)C(F)(F)F + Cl: -102
C[N+](C)([O-])CCC(F)(F)F + ClCl = C[N+](C)([O-])C(Cl)CC(F)(F)F + Cl: -116